Relaxed molecules: computed positions (Å); atoms in no particular order

| atom | x (Å) | y (Å) | z (Å) |
| --- | --- | --- | --- |
| H1 | -2.560 | -0.039 | -0.282 |
| H2 | 0.765 | 3.491 | -0.857 |
| C3 | 1.847 | -3.384 | 1.028 |
| H4 | -0.952 | 3.843 | -1.044 |
| H5 | -3.017 | 1.589 | -0.770 |
| H6 | -0.117 | 2.866 | -2.249 |
| O7 | 2.328 | -2.329 | -1.346 |
| H8 | 1.003 | -3.901 | 0.578 |
| C9 | 0.668 | -1.009 | 0.291 |
| H10 | 0.906 | 0.077 | -1.543 |
| C11 | -0.190 | 3.075 | -1.181 |
| H12 | 1.621 | -3.097 | 2.053 |
| H13 | -2.164 | 0.544 | -1.901 |
| H14 | 2.733 | -4.013 | 1.001 |
| C15 | 0.792 | 0.303 | -0.478 |
| H16 | 0.553 | -0.869 | 1.368 |
| C17 | -0.759 | 1.910 | 1.598 |
| C18 | -2.234 | 0.832 | -0.851 |
| H19 | -1.532 | 2.660 | 1.776 |
| S20 | 2.253 | -1.917 | 0.076 |
| C21 | -0.453 | -1.872 | -0.220 |
| H22 | 1.717 | 0.804 | -0.176 |
| H23 | 0.178 | 2.300 | 1.997 |
| H24 | -1.027 | 1.023 | 2.175 |
| O25 | -1.194 | -2.499 | 0.502 |
| Si26 | -0.619 | 1.532 | -0.225 |
| H27 | -0.548 | -1.920 | -1.316 |

Bonds of each atom but hydrogen, with their lengths:
C3: H8 1.087, H12 1.088, H14 1.087, S20 1.795
O7: S20 1.482
C9: C15 1.526, H16 1.092, S20 1.839, C21 1.504
C11: H2 1.091, H4 1.091, H6 1.091, Si26 1.865
C15: C9 1.526, H10 1.095, H22 1.094, Si26 1.888
C17: H19 1.092, H23 1.091, H24 1.092, Si26 1.867
C18: H1 1.090, H5 1.092, H13 1.091, Si26 1.868
S20: C3 1.795, O7 1.482, C9 1.839
C21: C9 1.504, O25 1.210, H27 1.101
O25: C21 1.210
Si26: C11 1.865, C15 1.888, C17 1.867, C18 1.868

Double bonds: O7=S20, C21=O25

SMILES: C[S@@](=O)[C@H](C=O)C[Si](C)(C)C

Atoms in the order of the SMILES: C3, S20, O7, C9, C21, O25, C15, Si26, C11, C17, C18

| atom | x (Å) | y (Å) | z (Å) |
| --- | --- | --- | --- |
| H1 | -0.126 | 1.406 | 1.939 |
| C2 | -1.786 | 1.204 | -1.083 |
| H3 | -2.354 | 1.307 | 0.966 |
| H4 | 0.950 | 1.233 | -0.911 |
| C5 | 1.434 | -1.435 | -0.533 |
| Br6 | 2.582 | 1.999 | 0.784 |
| C7 | -0.237 | 1.577 | 0.869 |
| C8 | 1.474 | -2.637 | 0.243 |
| H9 | -2.027 | 0.527 | -3.066 |
| H10 | -0.274 | 2.655 | 0.710 |
| H11 | 1.170 | -2.796 | 2.451 |
| H12 | -1.920 | 2.246 | -1.355 |
| C13 | -1.840 | 0.271 | -2.033 |
| H14 | 1.653 | -3.638 | -0.103 |
| C15 | 0.985 | 1.023 | 0.153 |
| C16 | 1.235 | -2.260 | 1.523 |
| C17 | -1.528 | 0.922 | 0.365 |
| O18 | 1.047 | -0.916 | 1.602 |
| H19 | 1.578 | -1.329 | -1.594 |
| H20 | -1.485 | -0.157 | 0.527 |
| C21 | 1.176 | -0.426 | 0.338 |
| H22 | -1.704 | -0.776 | -1.793 |

Bonds of each atom but hydrogen, with their lengths:
C2: H12 1.085, C13 1.333, C17 1.498
C5: C8 1.431, H19 1.076, C21 1.358
Br6: C15 1.975
C7: H1 1.089, H10 1.090, C15 1.521, C17 1.533
C8: C5 1.431, H14 1.074, C16 1.356
C13: C2 1.333, H9 1.081, H22 1.083
C15: H4 1.085, Br6 1.975, C7 1.521, C21 1.473
C16: C8 1.356, H11 1.074, O18 1.359
C17: C2 1.498, H3 1.092, C7 1.533, H20 1.092
O18: C16 1.359, C21 1.362
C21: C5 1.358, C15 1.473, O18 1.362

Double bond: C2=C13
Aromatic bonds: C5:C8, C5:C21, C8:C16, C16:O18, O18:C21

SMILES: C=CCC[C@@H](Br)c1ccco1

Atoms in the order of the SMILES: C13, C2, C17, C7, C15, Br6, C21, C5, C8, C16, O18

| atom | x (Å) | y (Å) | z (Å) |
| --- | --- | --- | --- |
| H1 | 3.797 | 2.337 | -1.425 |
| H2 | 2.788 | 0.270 | -1.215 |
| C3 | -2.615 | -1.752 | 0.761 |
| O4 | 0.527 | -3.209 | 0.833 |
| C5 | 1.882 | 0.665 | -0.770 |
| H6 | -0.225 | 2.613 | -0.561 |
| C7 | 0.952 | -0.258 | -0.470 |
| H8 | -1.029 | -2.213 | -0.624 |
| S9 | -0.632 | -0.003 | 0.248 |
| O10 | -0.529 | -2.307 | 2.502 |
| C11 | 2.937 | 2.821 | -0.984 |
| C12 | 0.677 | 2.789 | 0.027 |
| C13 | -1.189 | -1.714 | 0.326 |
| H14 | 2.971 | 3.895 | -0.870 |
| N15 | -0.327 | -2.480 | 1.316 |
| H16 | -2.831 | -1.337 | 1.735 |
| H17 | -3.349 | -2.681 | -0.984 |
| H18 | -4.601 | -2.268 | 0.313 |
| H19 | 0.839 | 3.862 | 0.085 |
| H20 | 1.171 | -1.298 | -0.675 |
| H21 | 0.490 | 2.416 | 1.034 |
| C22 | -3.571 | -2.262 | -0.012 |
| C23 | 1.867 | 2.114 | -0.589 |

Bonds of each atom but hydrogen, with their lengths:
C3: C13 1.491, H16 1.081, C22 1.331
O4: N15 1.222
C5: H2 1.084, C7 1.344, C23 1.460
C7: C5 1.344, S9 1.758, H20 1.082
S9: C7 1.758, C13 1.801
O10: N15 1.215
C11: H1 1.081, H14 1.081, C23 1.342
C12: H6 1.091, H19 1.087, H21 1.090, C23 1.500
C13: C3 1.491, H8 1.085, S9 1.801, N15 1.520
N15: O4 1.222, O10 1.215, C13 1.520
C22: C3 1.331, H17 1.081, H18 1.080
C23: C5 1.460, C11 1.342, C12 1.500

Double bonds: C3=C22, O4=N15, C5=C7, C11=C23

SMILES: C=C[C@@H](S/C=C\C(=C)C)[N+](=O)[O-]

Atoms in the order of the SMILES: C22, C3, C13, S9, C7, C5, C23, C11, C12, N15, O4, O10

| atom | x (Å) | y (Å) | z (Å) |
| --- | --- | --- | --- |
| C1 | -0.265 | 0.067 | -2.918 |
| O2 | 0.736 | -1.925 | 0.829 |
| C3 | 0.499 | 0.626 | -0.781 |
| H4 | 0.168 | 0.941 | -3.405 |
| H5 | 1.312 | -0.078 | -0.961 |
| H6 | -1.259 | -0.023 | 3.077 |
| Cl7 | 1.215 | 2.259 | -1.151 |
| C8 | -0.509 | -0.782 | 2.859 |
| H9 | 0.438 | -0.766 | -2.963 |
| S10 | -0.450 | -1.071 | 1.087 |
| H11 | 0.909 | 0.882 | 1.305 |
| C12 | 0.070 | 0.616 | 0.663 |
| H13 | -0.789 | -1.725 | 3.321 |
| H14 | -0.766 | 1.298 | 0.814 |
| O15 | -0.593 | 0.364 | -1.567 |
| H16 | 0.477 | -0.474 | 3.198 |
| H17 | -1.192 | -0.208 | -3.407 |

Bonds of each atom but hydrogen, with their lengths:
C1: H4 1.090, H9 1.091, O15 1.422, H17 1.084
O2: S10 1.484
C3: H5 1.090, Cl7 1.821, C12 1.506, O15 1.371
Cl7: C3 1.821
C8: H6 1.089, S10 1.796, H13 1.087, H16 1.087
S10: O2 1.484, C8 1.796, C12 1.816
C12: C3 1.506, S10 1.816, H11 1.089, H14 1.089
O15: C1 1.422, C3 1.371

Double bond: O2=S10

SMILES: CO[C@@H](Cl)C[S@](C)=O

Atoms in the order of the SMILES: C1, O15, C3, Cl7, C12, S10, C8, O2

| atom | x (Å) | y (Å) | z (Å) |
| --- | --- | --- | --- |
| H1 | -1.654 | 2.124 | 1.231 |
| H2 | -0.891 | -1.489 | 1.883 |
| C3 | -1.079 | 1.648 | 0.436 |
| H4 | -0.623 | -1.605 | -0.617 |
| H5 | 3.596 | -1.033 | -2.267 |
| H6 | -1.427 | 2.049 | -0.518 |
| C7 | -0.767 | -0.406 | 1.831 |
| C8 | -0.489 | -0.519 | -0.644 |
| H9 | -0.033 | 1.923 | 0.560 |
| H10 | 3.108 | 0.762 | 0.244 |
| C11 | -2.732 | -0.219 | 0.299 |
| C12 | 3.727 | 0.288 | -0.533 |
| H13 | -0.842 | -0.142 | -1.608 |
| H14 | -2.888 | -1.298 | 0.333 |
| C15 | 1.694 | -0.766 | -1.443 |
| H16 | -3.330 | 0.231 | 1.091 |
| O17 | 4.927 | 0.476 | -0.569 |
| H18 | -1.338 | 0.039 | 2.646 |
| C19 | 3.019 | -0.557 | -1.489 |
| O20 | 0.902 | -0.219 | -0.508 |
| H21 | 1.198 | -1.398 | -2.173 |
| H22 | -3.106 | 0.152 | -0.657 |
| C23 | -1.260 | 0.134 | 0.491 |
| H24 | 0.286 | -0.175 | 1.983 |

Bonds of each atom but hydrogen, with their lengths:
C3: H1 1.091, H6 1.092, H9 1.089, C23 1.526
C7: H2 1.091, H18 1.090, C23 1.527, H24 1.089
C8: H4 1.095, H13 1.094, O20 1.429, C23 1.520
C11: H14 1.091, H16 1.090, H22 1.092, C23 1.526
C12: H10 1.101, O17 1.215, C19 1.459
C15: C19 1.342, O20 1.342, H21 1.086
O17: C12 1.215
C19: H5 1.079, C12 1.459, C15 1.342
O20: C8 1.429, C15 1.342
C23: C3 1.526, C7 1.527, C8 1.520, C11 1.526

Double bonds: C12=O17, C15=C19

SMILES: CC(C)(C)CO/C=C\C=O

Atoms in the order of the SMILES: C11, C23, C7, C3, C8, O20, C15, C19, C12, O17

| atom | x (Å) | y (Å) | z (Å) |
| --- | --- | --- | --- |
| C1 | -0.179 | 1.230 | 2.625 |
| S2 | 0.746 | 1.092 | 5.218 |
| C3 | 1.143 | 0.631 | -1.547 |
| H4 | -1.009 | 2.313 | 4.275 |
| H5 | 1.927 | 1.205 | -2.021 |
| H6 | 1.332 | 1.598 | 0.334 |
| C7 | -0.861 | -0.871 | -0.380 |
| C8 | -0.616 | 0.284 | 1.784 |
| C9 | -0.628 | 1.319 | 4.041 |
| H10 | -1.350 | -0.426 | 2.154 |
| H11 | -1.415 | 0.597 | 4.250 |
| H12 | 1.135 | -0.098 | 4.749 |
| H13 | 0.554 | 1.962 | 2.309 |
| O14 | 0.894 | -0.474 | -3.588 |
| H15 | 0.377 | -2.449 | -3.955 |
| C16 | -0.217 | 0.096 | 0.387 |
| H17 | -1.646 | -1.464 | 0.071 |
| H18 | 0.702 | -1.404 | -5.355 |
| H19 | -0.825 | -1.238 | -4.462 |
| C20 | -0.528 | -1.098 | -1.715 |
| C21 | 0.480 | -0.343 | -2.302 |
| C22 | 0.798 | 0.845 | -0.229 |
| H23 | -1.054 | -1.859 | -2.270 |
| C24 | 0.241 | -1.451 | -4.374 |

Bonds of each atom but hydrogen, with their lengths:
C1: C8 1.339, C9 1.488, H13 1.083
S2: C9 1.823, H12 1.337
C3: H5 1.081, C21 1.399, C22 1.379
C7: C16 1.392, H17 1.082, C20 1.395
C8: C1 1.339, H10 1.086, C16 1.465
C9: C1 1.488, S2 1.823, H4 1.090, H11 1.088
O14: C21 1.357, C24 1.414
C16: C7 1.392, C8 1.465, C22 1.404
C20: C7 1.395, C21 1.389, H23 1.079
C21: C3 1.399, O14 1.357, C20 1.389
C22: C3 1.379, H6 1.081, C16 1.404
C24: O14 1.414, H15 1.091, H18 1.085, H19 1.091

Double bond: C1=C8
Aromatic bonds: C3:C21, C3:C22, C7:C16, C7:C20, C16:C22, C20:C21

SMILES: COc1ccc(/C=C/CS)cc1

Atoms in the order of the SMILES: C24, O14, C21, C20, C7, C16, C8, C1, C9, S2, C22, C3